## Calculated acidities (isolated molecules, 298.15 K, machine-learned potential, ±0.6 kcal/mol)

### CC(=O)OC(N)C(=O)NCCO

ion formed: atom, deprotonation enthalpy (kcal/mol)
CC(=O)OC(N)C(=O)[N-]CCO: N, 344.8
[CH2-]C(=O)OC(N)C(=O)NCCO: C, 355.5
CC(=O)OC(N)C(=O)NCC[O-]: O, 358.1
CC(=O)O[C-](N)C(=O)NCCO: C, 364.4

### CC(=O)c1ccnc(C(F)(F)F)n1

[CH2-]C(=O)c1ccnc(C(F)(F)F)n1: C, 347.9